## Calculated tautomers (isolated molecules, 298.15 K, ±0.5 kcal/mol)

tautomer A	tautomer B	ΔH (A to B) (kcal/mol)	ΔG (A to B) (kcal/mol)	B at equilibrium (%)
CS(=O)(=O)C(N)=C(O)OCCN	CS(=O)(=O)C(N)C(=O)OCCN	-16.7	-16.7	>99
CS(=O)(=O)C(=N)C(O)OCCN	CS(=O)(=O)C(N)C(=O)OCCN	-22.3	-22.5	>99